## Car of single atoms of C and F, C10F16, calculated

Start (Å):
C -5.04 -0.09 -0.01
C -3.59 -0.03 -0.04
C -2.07 -0.09 0.01
F -0.53 -0.09 -0.01
F 0.94 0.02 0.10
F 2.36 -0.03 -0.01
C 3.91 -0.02 -0.03
F 4.95 0.35 0.08
F 5.14 1.74 0.02
C 3.83 1.94 -0.01
F 2.48 2.14 0.12
C 1.68 3.53 0.10
C 0.65 3.99 -0.01
F -0.94 4.05 0.03
F -2.27 3.73 -0.03
F -2.82 2.38 -0.07
F -4.02 2.10 0.02
F -5.07 1.52 -0.03
F -1.61 -1.46 0.01
C -4.44 -1.54 -0.17
F -3.74 -2.62 0.07
F -2.45 -2.63 0.00
F 4.40 -1.53 0.01
C 1.62 -1.50 0.02
F 2.29 -2.73 0.04
C 3.67 -2.77 0.03

Relaxed: C4F4, 2 C2F2, 2 CF2 (difluorocarbene), F2 and 2 F
Energy released: 1910 kcal/mol, ±2%

Heated to 2200 K, 1.5 ps at each temperature: C4F4, C2F3, C2F2, 2 CF2, F2 and F

* * *

## Cube of single atoms of N, N18

Start (Å):
N 1.24 -0.00 -0.07
N 2.56 0.02 0.02
N 2.49 1.12 0.07
N 2.56 2.30 -0.11
N 1.63 2.65 0.10
N 0.45 2.65 -0.09
N -0.02 1.73 -0.09
N -0.09 0.07 1.90
N 1.79 -0.01 2.63
N 2.71 0.32 2.64
N 2.48 1.65 2.66
N 2.39 2.55 2.65
N 1.07 2.54 2.59
N -0.06 2.49 2.53
N 0.04 1.15 2.53
N 2.63 -0.01 1.24
N 2.56 2.50 1.24
N 0.13 2.57 1.27

Relaxed: N6, 2 N3 and 3 N2 (nitrogen)
Energy released: 2027 kcal/mol, ±2%

Heated to 2200 K, 1.5 ps at each temperature: 9 N2 (nitrogen)

* * *

## Cube of single atoms of O, O19

Start (Å):
O (0.04, 0.04, 0.16); O (1.29, -0.04, -0.02); O (2.52, -0.01, -0.11); O (2.67, 1.10, 0.03); O (2.61, 2.30, 0.05); O (1.60, 2.62, -0.03); O (0.41, 2.60, 0.01); O (0.01, 1.81, -0.02); O (-0.04, 0.04, 1.92); O (1.86, -0.07, 2.69); O (2.70, 0.47, 2.60); O (2.61, 1.62, 2.63); O (2.31, 2.60, 2.68); O (1.06, 2.74, 2.52); O (-0.01, 2.57, 2.66); O (0.02, 1.32, 2.60); O (2.54, -0.02, 1.30); O (2.56, 2.57, 1.35); O (-0.03, 2.66, 1.37)

Relaxed: 5 O3 and 2 O2
Energy released: 100.9 eV, ±2%

Relaxed positions (Å):
O (-0.58, -0.75, 1.15); O (-0.73, -0.39, -0.06); O (3.07, -0.04, 0.11); O (2.04, 0.69, 0.07); O (2.72, 3.63, -0.62); O (1.93, 4.45, -0.06); O (-0.98, 3.12, -1.51); O (-0.08, 2.31, -1.49); O (0.46, -1.43, 1.43); O (1.98, -0.13, 4.15); O (2.69, -1.11, 4.21); O (4.02, 1.87, 2.54); O (3.10, 2.58, 3.06); O (2.08, 2.82, 2.34); O (-0.88, 2.54, 2.83); O (-0.45, 1.51, 3.45); O (3.30, -0.66, 1.20); O (3.81, 3.38, -0.00); O (-0.77, 2.53, 1.57)

Heated to 2200 K, 1.5 ps at each temperature: 3 O3, 4 O2 (oxygen) and 2 O

* * *

## Spider of single atoms of Be and O, Be19O20

Start (Å):
O 1.98 -0.02 0.08
Be 1.11 1.42 0.05
O -0.33 1.68 0.04
Be -1.52 0.74 0.01
O -1.63 -0.64 -0.04
Be -0.43 -1.71 0.06
O 1.20 -1.41 -0.07
Be 3.26 1.40 0.75
O 4.55 1.90 1.52
Be 5.58 2.42 0.01
O 6.73 2.82 -1.29
Be 1.29 3.37 0.83
O 1.87 4.57 1.44
Be 2.30 5.61 0.14
O 2.75 6.70 -1.20
Be -1.43 3.23 0.83
O -2.04 4.53 1.51
Be -2.32 5.61 0.09
O -2.87 6.64 -1.17
Be -3.35 1.35 0.67
O -4.67 1.88 1.41
Be -5.69 2.29 0.11
O -6.78 2.77 -1.31
Be -3.28 -1.38 0.91
O -4.65 -1.81 1.36
Be -5.60 -2.40 0.11
O -6.72 -2.79 -1.18
Be -1.34 -3.25 0.82
O -1.98 -4.66 1.42
Be -2.38 -5.62 0.20
O -2.77 -6.79 -1.09
Be 1.40 -3.23 0.82
O 1.98 -4.66 1.46
Be 2.49 -5.67 0.17
O 2.83 -6.61 -1.22
Be 3.16 -1.21 0.76
O 4.59 -1.94 1.48
Be 5.70 -2.48 0.11
O 6.77 -2.75 -1.22

Relaxed: Be19O20
Energy released: 5124 kJ/mol, ±2%

* * *

## Table of single atoms of C, H, N and O, C6H5N5O5

Start (Å):
C (-2.77, -1.83, 0.01); O (-0.21, -1.84, 0.01); H (1.08, -1.76, 0.06); C (2.42, -1.83, 0.02); N (2.85, -0.80, 0.04); O (2.80, 0.57, 0.02); H (2.68, 1.79, 0.06); C (1.45, 1.82, 0.05); N (0.10, 1.84, 0.04); O (-1.19, 1.88, -0.01); H (-2.48, 1.88, -0.06); C (-2.76, 0.70, -0.06); N (-2.60, -0.41, -0.06); O (-2.77, -1.92, -1.32); H (-2.76, -1.79, -2.77); C (-2.70, 1.82, -1.35); N (-2.70, 1.85, -2.76); O (2.80, -1.79, -1.47); H (2.77, -1.82, -2.66); C (2.79, 1.79, -1.39); N (2.84, 1.75, -2.77)

Relaxed: C2H2NO2, CHNO2, CHNO, CHN and CN
Energy released: 669 kcal/mol, ±2%

Heated to 2200 K, 1.5 ps at each temperature: C2H2NO2, C2HN2O2, CHNO and CHN

* * *

## Wheel of single atoms of Cl and Na, Na21Cl5

Start (Å):
Na (7.47, 2.82, 0.08); Na (6.12, 5.11, -0.03); Na (4.10, 7.08, -0.11); Na (1.33, 7.84, 0.01); Na (-1.38, 7.76, 0.06); Na (-4.07, 7.06, 0.07); Na (-6.07, 5.03, -0.03); Na (-7.48, 2.69, -0.02); Na (-8.29, -0.09, -0.06); Na (-7.41, -2.79, 0.05); Na (-6.15, -5.11, 0.03); Na (-4.10, -7.08, 0.01); Na (-1.31, -7.84, -0.06); Na (1.37, -7.69, -0.03); Na (4.18, -7.06, 0.08); Na (6.07, -4.97, 0.12); Na (7.41, -2.76, -0.10); Cl (-5.43, 0.01, -0.04); Cl (-2.63, -0.03, -0.04); Cl (-0.02, 0.04, 0.02); Cl (2.74, 0.06, -0.07); Cl (5.41, 0.03, -0.09); Na (-0.03, -5.47, 0.02); Na (0.09, -2.75, 0.10); Na (0.06, 2.77, -0.01); Na (0.01, 5.34, 0.01)

Relaxed: Na21Cl5
Energy released: 517 kcal/mol, ±2%

Relaxed positions (Å):
Na (3.57, -1.26, -0.52); Na (1.54, -1.54, -3.58); Na (3.17, 1.55, -2.92); Na (4.45, 4.52, -1.39); Na (-0.36, 2.49, -4.24); Na (-2.99, 2.73, -1.66); Na (-5.46, 2.02, 1.03); Na (-1.99, 2.85, 1.75); Na (-5.84, -1.80, 2.14); Na (-3.78, 0.14, 3.87); Na (-2.46, -3.05, 2.25); Na (-3.22, -0.56, -0.07); Na (-2.14, -1.02, -3.44); Na (-0.42, -4.49, -3.72); Na (2.33, -4.69, -1.55); Na (-0.47, -2.71, -0.69); Na (2.06, -2.90, 1.89); Cl (-6.26, 0.64, 3.12); Cl (-1.53, 1.40, 3.90); Cl (0.52, 2.54, 0.85); Cl (2.92, -0.29, 1.99); Cl (3.93, -3.75, 0.28); Na (0.11, 0.67, -1.20); Na (0.29, 0.22, 2.40); Na (3.16, 2.12, 0.86); Na (0.85, 4.14, -1.39)

Heated to 2200 K, 1.5 ps at each temperature: Na18Cl5, Na2 and Na